# Calculated enthalpies of isomers of C6H9NOSi (gas phase, 298.15 K, ±0.008 eV)

{"isomer": "C=CO[C@@H](C#N)/C=C/[SiH3]", "delta_h_relative_to_the_lowest_isomer_listed_ev": 0.000}
{"isomer": "C=CO[C@@H](C#N)/C=C\\[SiH3]", "delta_h_relative_to_the_lowest_isomer_listed_ev": 0.052}